Computed conformers (gas phase, atoms numbered as in the SMILES, hydrogens last, from a machine-learned potential, ±0.4 kJ/mol)

**NCc1nccc(C(=O)O)c1C(F)(F)F**

| conformer | shape | ΔE (kJ/mol) |
| --- | --- | --- |
| 1 | H16-N1-C2-C3 -62°; N1-C2-C3-N4 -78°; C6-C7-C8-O9 56°; C7-C8-O10-H22 179°; C7-C11-C12-F13 -104° | 0.00 |
| 2 | H16-N1-C2-C3 -67°; N1-C2-C3-N4 -27°; C6-C7-C8-O9 -57°; C7-C8-O10-H22 -179°; C7-C11-C12-F13 -19° | 0.39 |
| 3 | H16-N1-C2-C3 -63°; N1-C2-C3-N4 -79°; C6-C7-C8-O9 -113°; C7-C8-O10-H22 -177°; C7-C11-C12-F13 -105° | 1.79 |
| 4 | H16-N1-C2-C3 -48°; N1-C2-C3-N4 29°; C6-C7-C8-O9 -114°; C7-C8-O10-H22 -177°; C7-C11-C12-F13 -103° | 2.07 |
| 5 | H16-N1-C2-C3 52°; N1-C2-C3-N4 -33°; C6-C7-C8-O9 -56°; C7-C8-O10-H22 -179°; C7-C11-C12-F13 -20° | 2.96 |

**CCC(=O)/C=C/B(O)O**

| conformer | shape | ΔE (kJ/mol) |
| --- | --- | --- |
| 1 | C1-C2-C3-O4 0°; C2-C3-C5-C6 0°; C5-C6-B7-O8 179°; C6-B7-O8-H17 -180°; C6-B7-O9-H18 0° | 0.00 |
| 2 | C1-C2-C3-O4 -106°; C2-C3-C5-C6 -176°; C5-C6-B7-O8 179°; C6-B7-O8-H17 0°; C6-B7-O9-H18 180° | 4.40 |
| 3 | C1-C2-C3-O4 -97°; C2-C3-C5-C6 4°; C5-C6-B7-O8 -3°; C6-B7-O8-H17 0°; C6-B7-O9-H18 -180° | 4.40 |

**CCC(=O)/C=C\B(O)O**

| conformer | shape | ΔE (kJ/mol) |
| --- | --- | --- |
| 1 | C1-C2-C3-O4 102°; C2-C3-C5-C6 178°; C5-C6-B7-O8 -180°; C6-B7-O8-H17 180°; C6-B7-O9-H18 0°; hydrogen bond O9-H···O4 1.71 Å | 0.00 |
| 2 | C1-C2-C3-O4 101°; C2-C3-C5-C6 178°; C5-C6-B7-O8 -179°; C6-B7-O8-H17 0°; C6-B7-O9-H18 0°; hydrogen bond O9-H···O4 1.72 Å | 15.24 |
| 3 | C1-C2-C3-O4 -109°; C2-C3-C5-C6 -176°; C5-C6-B7-O8 -94°; C6-B7-O8-H17 15°; C6-B7-O9-H18 178° | 19.93 |

**CC(C)NN(/C(OC(F)(F)F)=C(\F)Sc1nnns1)c1nnsn1**

| conformer | shape | ΔE (kJ/mol) |
| --- | --- | --- |
| 1 | C1-C2-N4-N5 68°; C2-N4-N5-C6 -117°; N4-N5-C6-O7 -46°; N5-C6-O7-C8 -72°; C6-O7-C8-F9 65° | 0.00 |
| 2 | C1-C2-N4-N5 -170°; C2-N4-N5-C6 -113°; N4-N5-C6-O7 -46°; N5-C6-O7-C8 -70°; C6-O7-C8-F9 -174° | 1.24 |
| 3 | C1-C2-N4-N5 -170°; C2-N4-N5-C6 -118°; N4-N5-C6-O7 -47°; N5-C6-O7-C8 -73°; C6-O7-C8-F9 -57° | 13.51 |
| 4 | C1-C2-N4-N5 69°; C2-N4-N5-C6 -103°; N4-N5-C6-O7 -43°; N5-C6-O7-C8 -72°; C6-O7-C8-F9 -58° | 13.67 |
| 5 | C1-C2-N4-N5 -172°; C2-N4-N5-C6 -131°; N4-N5-C6-O7 55°; N5-C6-O7-C8 -106°; C6-O7-C8-F9 135° | 14.85 |

**O=C(C[SiH3])OC(=O)CC1CCC1**

| conformer | shape | ΔE (kJ/mol) |
| --- | --- | --- |
| 1 | O1-C2-C3-Si4 -114°; O1-C2-O5-C6 -142°; C2-O5-C6-O7 11°; O5-C6-C8-C9 175°; C6-C8-C9-C10 -71° | 0.00 |
| 2 | O1-C2-C3-Si4 98°; O1-C2-O5-C6 -14°; C2-O5-C6-O7 144°; O5-C6-C8-C9 -146°; C6-C8-C9-C10 69° | 1.61 |
| 3 | O1-C2-C3-Si4 -96°; O1-C2-O5-C6 -25°; C2-O5-C6-O7 -34°; O5-C6-C8-C9 -180°; C6-C8-C9-C10 69° | 2.18 |
| 4 | O1-C2-C3-Si4 90°; O1-C2-O5-C6 0°; C2-O5-C6-O7 -107°; O5-C6-C8-C9 -172°; C6-C8-C9-C10 170° | 2.88 |
| 5 | O1-C2-C3-Si4 26°; O1-C2-O5-C6 141°; C2-O5-C6-O7 -10°; O5-C6-C8-C9 -174°; C6-C8-C9-C10 175° | 5.38 |

**CC(=O)C[C@H]1C[C@H]1/C=C\[Si](C)(C)C**

| conformer | shape | ΔE (kJ/mol) |
| --- | --- | --- |
| 1 | C1-C2-C4-C5 159°; C2-C4-C5-C6 -149°; C6-C7-C8-C9 177°; C8-C9-Si10-C11 4° | 0.00 |
| 2 | C1-C2-C4-C5 66°; C2-C4-C5-C6 -165°; C6-C7-C8-C9 -151°; C8-C9-Si10-C11 -176° | 5.06 |
| 3 | C1-C2-C4-C5 -175°; C2-C4-C5-C6 94°; C6-C7-C8-C9 -156°; C8-C9-Si10-C11 -56° | 5.95 |
| 4 | C1-C2-C4-C5 55°; C2-C4-C5-C6 -166°; C6-C7-C8-C9 -161°; C8-C9-Si10-C11 3° | 7.65 |